# Vibrations (computed, gas phase, harmonic)

## C=CCC(=O)[C@H]1SN[C@H](N(C)C)[C@@]1(C)O[C@@H](CN)SC, C13H25N3O2S2

Frequencies (harmonic, cm-1): 39, 46, 54, 59, 66, 84, 98, 108, 116, 124, 136, 150, 165, 178, 204, 214, 219, 234, 241, 251, 262, 274, 281, 301, 326, 332, 342, 356, 393, 407, 418, 444, 454, 493, 541, 565, 575, 611, 687, 708, 734, 753, 775, 783, 806, 828, 854, 872, 920, 933, 947, 950, 958, 969, 976, 983, 995, 1013, 1015, 1025, 1065, 1080, 1090, 1107, 1110, 1115, 1125, 1135, 1168, 1188, 1197, 1204, 1227, 1240, 1261, 1288, 1309, 1314, 1322, 1328, 1353, 1359, 1379, 1390, 1400, 1405, 1413, 1422, 1440, 1441, 1470, 1472, 1473, 1478, 1480, 1489, 1496, 1498, 1503, 1511, 1526, 1666, 1699, 1764, 2986, 3001, 3024, 3040, 3046, 3053, 3059, 3067, 3082, 3083, 3086, 3088, 3105, 3122, 3125, 3127, 3144, 3147, 3148, 3160, 3176, 3240, 3466, 3516, 3603
Zero-point energy: 239.8 kcal/mol
Entropy at 298.15 K (vibrations below 60 cm^-1 counted as 60): 673.7 J/(mol K)
Rotational constants (GHz): 0.375, 0.251, 0.193

## O=[N+]([O-])C(=S)C[C@H]1CO1, C4H5NO3S

Frequencies (harmonic, cm-1): 39, 44, 78, 136, 237, 266, 293, 382, 434, 561, 605, 752, 816, 852, 880, 902, 962, 1018, 1109, 1133, 1168, 1181, 1230, 1265, 1294, 1361, 1383, 1441, 1470, 1534, 1603, 3067, 3120, 3133, 3145, 3220
Zero-point energy: 60.2 kcal/mol
Entropy at 298.15 K (vibrations below 60 cm^-1 counted as 60): 399.2 J/(mol K)
Rotational constants (GHz): 2.144, 1.031, 0.814

## C#C/C=C/OCC(=C)N(C)C, C9H13NO

Frequencies (harmonic, cm-1): 34, 62, 98, 117, 137, 183, 210, 235, 260, 276, 291, 344, 429, 462, 468, 477, 525, 584, 597, 665, 686, 729, 790, 807, 832, 960, 965, 989, 1024, 1054, 1061, 1086, 1126, 1174, 1230, 1237, 1271, 1289, 1312, 1350, 1379, 1436, 1445, 1460, 1487, 1495, 1499, 1510, 1526, 1534, 1671, 1677, 2161, 2978, 2996, 3029, 3088, 3089, 3098, 3135, 3156, 3179, 3207, 3210, 3270, 3467
Zero-point energy: 126.7 kcal/mol
Entropy at 298.15 K (vibrations below 60 cm^-1 counted as 60): 457.4 J/(mol K)
Rotational constants (GHz): 3.216, 0.431, 0.399

## C#C/C=C\OCC(=C)N(C)C, C9H13NO

Frequencies (harmonic, cm-1): 19, 40, 69, 104, 119, 190, 241, 251, 268, 282, 318, 343, 409, 430, 468, 505, 558, 600, 651, 670, 728, 738, 762, 773, 821, 911, 924, 946, 1014, 1043, 1067, 1086, 1126, 1140, 1172, 1236, 1262, 1287, 1316, 1378, 1419, 1435, 1445, 1460, 1487, 1496, 1498, 1508, 1520, 1534, 1668, 1684, 2157, 2978, 2998, 3059, 3087, 3100, 3127, 3135, 3166, 3175, 3176, 3212, 3266, 3464
Zero-point energy: 126.5 kcal/mol
Entropy at 298.15 K (vibrations below 60 cm^-1 counted as 60): 459.0 J/(mol K)
Rotational constants (GHz): 1.792, 0.658, 0.560

## COC(=O)CC(C)(C)c1ccccc1, C12H16O2

Frequencies (harmonic, cm-1): 23, 39, 47, 115, 131, 159, 203, 234, 248, 273, 281, 317, 333, 354, 394, 410, 446, 450, 522, 557, 628, 648, 710, 721, 764, 787, 856, 864, 902, 928, 945, 964, 980, 988, 1005, 1019, 1038, 1051, 1063, 1105, 1126, 1161, 1174, 1185, 1211, 1213, 1219, 1228, 1271, 1321, 1327, 1360, 1366, 1406, 1425, 1472, 1479, 1484, 1494, 1496, 1500, 1506, 1509, 1525, 1536, 1629, 1652, 1786, 3033, 3038, 3062, 3064, 3105, 3110, 3121, 3124, 3142, 3146, 3177, 3178, 3184, 3194, 3205, 3216
Zero-point energy: 161.1 kcal/mol
Entropy at 298.15 K (vibrations below 60 cm^-1 counted as 60): 486.6 J/(mol K)
Rotational constants (GHz): 0.820, 0.669, 0.492

## CCc1cccc(CCN)c1, C10H15N

Frequencies (harmonic, cm-1): 27, 37, 86, 135, 157, 216, 250, 279, 312, 315, 405, 430, 467, 511, 564, 643, 717, 729, 791, 806, 856, 859, 888, 918, 926, 950, 992, 1000, 1018, 1050, 1076, 1092, 1117, 1125, 1167, 1182, 1192, 1215, 1271, 1276, 1334, 1342, 1349, 1358, 1369, 1411, 1425, 1477, 1488, 1495, 1504, 1514, 1518, 1526, 1636, 1655, 1657, 2979, 3035, 3043, 3044, 3075, 3083, 3099, 3116, 3117, 3160, 3166, 3172, 3195, 3497, 3585
Zero-point energy: 145.1 kcal/mol
Entropy at 298.15 K (vibrations below 60 cm^-1 counted as 60): 437.3 J/(mol K)
Rotational constants (GHz): 1.617, 0.741, 0.580